Conformers (calculated, isolated molecules, atoms numbered as in the SMILES, hydrogens last, machine-learned potential, ±0.4 kJ/mol):

C[Si](C)(C)OC(=O)[C@H]1O[C@@](N)(C[N+](=O)[O-])CS1

conformer: shape | ΔE (kJ/mol)
- 1: C1-Si2-O5-C6 65°; Si2-O5-C6-O7 -7°; O5-C6-C8-O9 157°; O9-C10-N11-H28 52°; O9-C10-C12-N13 -174° | 0.0
- 2: C1-Si2-O5-C6 65°; Si2-O5-C6-O7 -5°; O5-C6-C8-O9 154°; O9-C10-N11-H28 61°; O9-C10-C12-N13 -51°; hydrogen bond N11-H···O14 2.15 Å | 3.5
- 3: C1-Si2-O5-C6 -59°; Si2-O5-C6-O7 -3°; O5-C6-C8-O9 -41°; O9-C10-N11-H28 47°; O9-C10-C12-N13 57° | 4.9
- 4: C1-Si2-O5-C6 -177°; Si2-O5-C6-O7 -6°; O5-C6-C8-O9 169°; O9-C10-N11-H28 -55°; O9-C10-C12-N13 -57°; hydrogen bond N11-H···O15 2.14 Å | 10.0
- 5: C1-Si2-O5-C6 -180°; Si2-O5-C6-O7 1°; O5-C6-C8-O9 -26°; O9-C10-N11-H28 -56°; O9-C10-C12-N13 -167° | 11.4

C[Si](C)(C)OC(=O)c1ncnn1C#N

- 1: C1-Si2-O5-C6 -61°; Si2-O5-C6-O7 0°; O5-C6-C8-N9 1° | 0.0
- 2: C1-Si2-O5-C6 -180°; Si2-O5-C6-O7 0°; O5-C6-C8-N9 180° | 0.4
- 3: C1-Si2-O5-C6 142°; Si2-O5-C6-O7 -143°; O5-C6-C8-N9 7° | 17.8

C[Si](C)(C)OC(=O)c1nnon1

- 1: C1-Si2-O5-C6 -180°; Si2-O5-C6-O7 -1°; O5-C6-C8-N9 -179° | 0.0
- 2: C1-Si2-O5-C6 -60°; Si2-O5-C6-O7 -1°; O5-C6-C8-N9 3° | 1.7

C[Si](C)(C)O[C@H](N1CCC(Cl)CC1)[C@@]1(N)CC[C@@H](C#N)N1

- 1: C1-Si2-O5-C6 122°; Si2-O5-C6-N7 -107°; O5-C6-N7-C8 -52°; O5-C6-C14-N15 167°; C6-C14-N15-H41 -63°; C6 on N7 equatorial; Cl11 on C10 axial; hydrogen bond N21-H···O5 2.14 Å | 0.0
- 2: C1-Si2-O5-C6 19°; Si2-O5-C6-N7 -137°; O5-C6-N7-C8 -48°; O5-C6-C14-N15 -77°; C6-C14-N15-H41 168°; C6 on N7 equatorial; Cl11 on C10 axial; hydrogen bond N21-H···N7 2.15 Å | 4.7
- 3: C1-Si2-O5-C6 114°; Si2-O5-C6-N7 -101°; O5-C6-N7-C8 -46°; O5-C6-C14-N15 -73°; C6-C14-N15-H41 -57°; C6 on N7 equatorial; Cl11 on C10 axial; hydrogen bond N21-H···N7 2.20 Å | 5.5
- 4: C1-Si2-O5-C6 -34°; Si2-O5-C6-N7 -60°; O5-C6-N7-C8 151°; O5-C6-C14-N15 175°; C6-C14-N15-H41 166°; C6 on N7 equatorial; Cl11 on C10 axial; hydrogen bond N21-H···O5 2.15 Å | 5.7
- 5: C1-Si2-O5-C6 88°; Si2-O5-C6-N7 -60°; O5-C6-N7-C8 150°; O5-C6-C14-N15 171°; C6-C14-N15-H41 -61°; C6 on N7 equatorial; Cl11 on C10 axial; hydrogen bond N21-H···O5 2.17 Å | 7.5